**Isomers of C14H11NS (computed, isolated molecules, 298.15 K, machine-learned potential, ±0.3 kcal/mol)**

isomer,relative enthalpy (kcal/mol)
N#Cc1ccc([C@H]2C[C@H]2c2cccs2)cc1,0.6
N#Cc1ccc([C@H]2C[C@@H]2c2cccs2)cc1,0.0